Conformers of CC(C)[C@H]1CC[C@H]2[C@H]3CCC[C@H](O)CC[C@H]3C[C@H](C(C)C)[C@H]21 (calculated, gas phase, atoms numbered as in the SMILES, hydrogens last, ±0.004 eV):

conformer	shape	energy above the lowest (eV)
1	C1-C2-C4-C5 176°; C11-C12-O13-H44 58°; C17-C18-C19-C20 50°	0.000
2	C1-C2-C4-C5 155°; C11-C12-O13-H44 -65°; C17-C18-C19-C20 -61°	0.079
3	C1-C2-C4-C5 55°; C11-C12-O13-H44 -66°; C17-C18-C19-C20 -49°; C6 on C7 axial; C9 on C8 equatorial; C15 on C16 axial; C19 on C18 equatorial; C4 on C22 equatorial	0.080